**Reaction enthalpies from bond strengths (calculated, gas phase, 298.15 K, bond dissociation enthalpies in kcal/mol, ±0.5 kcal/mol)**

CCc1cnc(C(C)(C)C)nc1 + hydrogen, [H][H] → isobutane, CC(C)C + CCc1cncnc1: ΔH -3.0 kcal/mol
  broken: C-C in CCc1cnc(C(C)(C)C)nc1 98.8, H-H in hydrogen, [H][H] 104.1
  formed: C-H in isobutane, CC(C)C 96.8, C-H in CCc1cncnc1 109.1

COC(=O)CC(=O)NCCF + methane, C → CCF + CNC(=O)CC(=O)OC: ΔH 4.0 kcal/mol
  broken: C-C in COC(=O)CC(=O)NCCF 85.6, C-H in methane, C 104.7
  formed: C-C in CCF 92.8, C-H in CNC(=O)CC(=O)OC 93.5